## Isomers, computed (gas phase, 298.15 K)

### C14H17BrN2O5 (±1.3 kJ/mol)

isomer,enthalpy above the lowest of these (kJ/mol)
C#C[C@@H](O)C[C@@]1(C(=C)C#N)[C@@](O)(Br)[C@@H](C)C[C@]1(OC)[N+](=O)[O-],0
C#C[C@@H](O)C[C@@]1(C(=C)C#N)[C@@](O)(Br)[C@@H](C)C[C@@]1(OC)[N+](=O)[O-],11
C#C[C@@H](O)C[C@@]1(C(=C)C#N)[C@@](O)(Br)[C@H](C)C[C@]1(OC)[N+](=O)[O-],32
C#C[C@@H](O)C[C@@]1(C(=C)C#N)[C@@](OC)([N+](=O)[O-])C[C@@H](C)[C@@]1(O)Br,32

### C16H16S2 (±3 kJ/mol)

isomer,enthalpy above the lowest of these (kJ/mol)
C=C[C@@H](S/C=C/c1ccc(C)cc1)c1cccs1,0
C=C[C@@H](S/C=C/Cc1ccccc1)c1cccs1,16